**Calculated reaction enthalpies from bond strengths (gas phase, 298.15 K, bond dissociation enthalpies in kcal/mol, ±0.4 kcal/mol)**

CCC(C)F + C (methane) → CC (ethane) + CCCF; broken C-C in CCC(C)F 92.4, C-H in C (methane) 104.7; formed C-C in CC (ethane) 90.0, C-H in CCCF 99.6; ΔH 197.1 - 189.6 = 7.5 kcal/mol

CC(=O)NCSCBr + O (water) → OCSCBr + CC(N)=O (acetamide); broken C-N in CC(=O)NCSCBr 90.4, O-H in O (water) 118.6; formed C-O in OCSCBr 89.3, N-H in CC(N)=O (acetamide) 111.6; ΔH 209.0 - 200.9 = 8.1 kcal/mol